# Bond lengths and angles, calculated (gas phase, atoms numbered as in the SMILES, hydrogens last)

## C#CC[C@@H]1CC[C@H]1CC

bond	length (Å)
C1#C2	1.206
C2-C3	1.462
C3-C4	1.525
C4-C5	1.542
C5-C6	1.545
C6-C7	1.546
C7-C8	1.512
C8-C9	1.523
C7-C4	1.544

angle	value (degrees)
C1-C2-C3	178.7
C2-C3-C4	113.1
C3-C4-C5	120.0
C3-C4-C7	119.7
C5-C4-C7	88.4
C4-C5-C6	88.0
C5-C6-C7	88.2
C6-C7-C8	119.2
C6-C7-C4	87.9
C8-C7-C4	119.3
C7-C8-C9	112.1

## C#CC[C@@H]1CC[C@H]1CCO

bond	length (Å)
C1#C2	1.206
C2-C3	1.462
C3-C4	1.524
C4-C5	1.543
C5-C6	1.543
C6-C7	1.545
C7-C8	1.515
C8-C9	1.512
C9-O10	1.426
C7-C4	1.549

angle	value (degrees)
C1-C2-C3	178.7
C2-C3-C4	113.1
C3-C4-C5	118.9
C3-C4-C7	120.1
C5-C4-C7	88.4
C4-C5-C6	88.2
C5-C6-C7	88.5
C6-C7-C8	117.5
C6-C7-C4	87.9
C8-C7-C4	120.7
C7-C8-C9	114.9
C8-C9-O10	108.5

## C#CC[C@@H]1CC[C@H]1CCl

bond	length (Å)
C1#C2	1.206
C2-C3	1.462
C3-C4	1.525
C4-C5	1.544
C5-C6	1.544
C6-C7	1.547
C7-C8	1.502
C8-Cl9	1.793
C7-C4	1.544

angle	value (degrees)
C1-C2-C3	178.5
C2-C3-C4	112.8
C3-C4-C5	119.2
C3-C4-C7	119.5
C5-C4-C7	88.3
C4-C5-C6	88.5
C5-C6-C7	88.2
C6-C7-C8	116.8
C6-C7-C4	88.3
C8-C7-C4	118.8
C7-C8-Cl9	111.2